# Molecules in contact (computed, gas phase, best geometry found, against the relaxed molecules far apart, machine-learned potential, ±0.1 kcal/mol)

pair                                                      energy gained on contact (kcal/mol)  closest contact
CN(C)[SiH2]CN with C1CO1 (ethylene oxide)                 4.3                                  H···O 2.16 Å
CSC (dimethyl sulfide) with CS(C)=O (dimethyl sulfoxide)  6.6                                  H···O 2.44 Å
O=C1NC[C@@H]1S with c1ccsc1 (thiophene)                   5.7                                  H···C 2.60 Å
C#CCN=C=N with CCO (ethanol)                              6.7                                  H···O 1.94 Å
O[C@@H](F)CCCl with c1cc[nH]c1 (pyrrole)                  6.7                                  H···C 2.33 Å
C[C@@H](F)CO with NC=O (formamide)                        8.9                                  H···O 1.90 Å

25
CN(C)[SiH2]CN and C1CO1, energy gained on contact 4.3 kcal/mol
C -2.1098 0.0777 -1.9189
N -2.2349 -0.8105 -0.7829
C -2.4192 -2.1962 -1.1579
Si -1.7909 -0.3586 0.8071
C 0.0174 -0.6564 1.2078
N 0.8421 -0.0372 0.1590
H -3.0006 0.0190 -2.5512
H -1.9950 1.1064 -1.5839
H -1.2446 -0.1719 -2.5452
H -1.5632 -2.5925 -1.7168
H -2.5587 -2.8141 -0.2715
H -3.3061 -2.3085 -1.7879
H -2.6068 -1.1498 1.7566
H -2.0676 1.0862 0.9363
H 0.2370 -0.1682 2.1619
H 0.2163 -1.7256 1.3577
H 0.6389 -0.4694 -0.7328
H 1.8292 -0.1789 0.3436
C 3.5094 1.9824 0.2055
C 3.0670 1.9384 1.5946
O 3.6564 0.7867 0.9800
H 2.7620 1.9231 -0.5740
H 4.4401 2.4732 -0.0438
H 3.6739 2.3973 2.3629
H 2.0074 1.8474 1.7939

19
CSC and CS(C)=O, energy gained on contact 6.6 kcal/mol
C -0.0014 1.0208 2.1156
S -1.5164 0.4840 1.3031
C -1.2933 -1.2914 1.5072
H -0.0286 0.7658 3.1730
H 0.0616 2.1021 2.0143
H 0.8559 0.5518 1.6355
H -2.1198 -1.7869 1.0025
H -0.3482 -1.5942 1.0597
H -1.3139 -1.5560 2.5625
C 1.1025 1.3598 -1.4724
S 1.4674 -0.3936 -1.5860
C -0.1733 -0.8871 -2.1200
O 1.6243 -0.8864 -0.1918
H 1.9880 1.8433 -1.0680
H 0.8891 1.7461 -2.4676
H 0.2506 1.4914 -0.8066
H -0.8919 -0.5423 -1.3776
H -0.1743 -1.9720 -2.1851
H -0.3784 -0.4551 -3.0983

20
O=C1NC[C@@H]1S and c1ccsc1, energy gained on contact 5.7 kcal/mol
O -1.2422 -0.6977 -1.9721
C -0.6171 0.2700 -1.6291
N 0.6152 0.4497 -1.0665
C 0.4475 1.8899 -0.8434
C -0.9000 1.7830 -1.5978
S -2.3400 2.2045 -0.5995
H 1.1719 -0.2208 -0.5564
H 1.2066 2.5008 -1.3258
H 0.3401 2.1586 0.2063
H -0.9236 2.2647 -2.5709
H -3.1604 1.3370 -1.2058
C 1.5312 -1.9048 1.3880
C 0.2573 -2.2833 0.8782
C -0.7377 -1.4429 1.2902
S -0.1363 -0.1975 2.2953
C 1.4660 -0.7842 2.1714
H 2.4469 -2.4410 1.1927
H 0.0882 -3.1225 0.2225
H -1.7811 -1.4715 1.0269
H 2.2674 -0.2920 2.6958